Conformers, calculated (isolated molecules, atoms numbered as in the SMILES, hydrogens last, machine-learned potential, ±0.1 kcal/mol)

C=C[C@@H](S)O/C=C/C#CC

| conformer | shape | energy above the lowest (kcal/mol) |
| --- | --- | --- |
| 1 | C1-C2-C3-S4 109°; C2-C3-S4-H15 174°; C2-C3-O5-C6 163°; C3-O5-C6-C7 -1° | 0.00 |
| 2 | C1-C2-C3-S4 111°; C2-C3-S4-H15 42°; C2-C3-O5-C6 162°; C3-O5-C6-C7 2° | 0.01 |
| 3 | C1-C2-C3-S4 110°; C2-C3-S4-H15 55°; C2-C3-O5-C6 170°; C3-O5-C6-C7 -175° | 0.35 |
| 4 | C1-C2-C3-S4 -133°; C2-C3-S4-H15 -168°; C2-C3-O5-C6 -67°; C3-O5-C6-C7 175° | 0.41 |
| 5 | C1-C2-C3-S4 108°; C2-C3-S4-H15 177°; C2-C3-O5-C6 165°; C3-O5-C6-C7 156° | 0.89 |

S[C@@H]1CCO[C@@H]2CCN[C@]12C#Cc1ccccc1Br

| conformer | shape | energy above the lowest (kcal/mol) |
| --- | --- | --- |
| 1 | H20-S1-C2-C3 58°; S1 on C2 equatorial; C7 on C6 equatorial; N9 on C10 axial; C11 on C10 equatorial | 0.00 |
| 2 | H20-S1-C2-C3 -171°; S1 on C2 equatorial; C7 on C6 equatorial; N9 on C10 axial; C11 on C10 equatorial | 0.65 |
| 3 | H20-S1-C2-C3 -170° | 2.94 |
| 4 | H20-S1-C2-C3 49° | 4.00 |
| 5 | H20-S1-C2-C3 47° | 4.82 |

CC(C)(C)CC(=O)NCC(F)(F)F

| conformer | shape | energy above the lowest (kcal/mol) |
| --- | --- | --- |
| 1 | C1-C2-C5-C6 58°; C2-C5-C6-O7 76°; C5-C6-N8-C9 175°; C6-N8-C9-C10 -104°; N8-C9-C10-F11 61° | 0.00 |
| 2 | C1-C2-C5-C6 173°; C2-C5-C6-O7 69°; C5-C6-N8-C9 -179°; C6-N8-C9-C10 108°; N8-C9-C10-F11 179° | 0.50 |

O=CC=C=CCCl

| conformer | shape | energy above the lowest (kcal/mol) |
| --- | --- | --- |
| 1 | O1-C2-C3-C4 180°; C4-C5-C6-Cl7 118° | 0.00 |
| 2 | O1-C2-C3-C4 -180°; C4-C5-C6-Cl7 118° | 0.07 |
| 3 | O1-C2-C3-C4 2°; C4-C5-C6-Cl7 -117° | 2.54 |